Enthalpies of homolysis (computed, isolated molecules, 298.15 K, some bonds left out, ±0.02 eV):

CC(=O)N=Cc1ccc(C#N)cc1

{"bond": "C-C", "radicals_formed": "[CH3] + N#Cc1ccc(C=N[C]=O)cc1", "enthalpy_of_homolysis_ev": 2.851}
{"bond": "C-N", "radicals_formed": "C[C]=O + [N]=Cc1ccc(C#N)cc1", "enthalpy_of_homolysis_ev": 3.403}
{"bond": "C-H", "radicals_formed": "[CH2]C(=O)N=Cc1ccc(C#N)cc1 + [H]", "enthalpy_of_homolysis_ev": 4.194}
{"bond": "C-H", "radicals_formed": "CC(=O)N=[C]c1ccc(C#N)cc1 + [H]", "enthalpy_of_homolysis_ev": 4.308}
{"bond": "C-C", "radicals_formed": "[CH]=NC(C)=O + N#Cc1cc[c]cc1", "enthalpy_of_homolysis_ev": 4.657}
{"bond": "C-H", "radicals_formed": "CC(=O)N=Cc1[c]cc(C#N)cc1 + [H]", "enthalpy_of_homolysis_ev": 4.946}
{"bond": "C-H", "radicals_formed": "CC(=O)N=Cc1c[c]c(C#N)cc1 + [H]", "enthalpy_of_homolysis_ev": 4.971}
{"bond": "C-C", "radicals_formed": "CC(=O)N=Cc1cc[c]cc1 + [C]#N", "enthalpy_of_homolysis_ev": 5.758}

COc1ccc(CNOC(C)=O)cc1

{"bond": "N-O", "radicals_formed": "COc1ccc(C[NH])cc1 + CC([O])=O", "enthalpy_of_homolysis_ev": 2.535}
{"bond": "C-N", "radicals_formed": "[CH2]c1ccc(OC)cc1 + CC(=O)O[NH]", "enthalpy_of_homolysis_ev": 2.753}
{"bond": "C-O", "radicals_formed": "[CH3] + CC(=O)ONCc1ccc([O])cc1", "enthalpy_of_homolysis_ev": 2.817}
{"bond": "C-O", "radicals_formed": "COc1ccc(CN[O])cc1 + C[C]=O", "enthalpy_of_homolysis_ev": 3.029}
{"bond": "C-H", "radicals_formed": "COc1ccc([CH]NOC(C)=O)cc1 + [H]", "enthalpy_of_homolysis_ev": 3.736}
{"bond": "N-H", "radicals_formed": "COc1ccc(C[N]OC(C)=O)cc1 + [H]", "enthalpy_of_homolysis_ev": 3.837}
{"bond": "C-C", "radicals_formed": "COc1ccc(CNO[C]=O)cc1 + [CH3]", "enthalpy_of_homolysis_ev": 4.112}
{"bond": "C-H", "radicals_formed": "[CH2]Oc1ccc(CNOC(C)=O)cc1 + [H]", "enthalpy_of_homolysis_ev": 4.233}
{"bond": "C-H", "radicals_formed": "[CH2]C(=O)ONCc1ccc(OC)cc1 + [H]", "enthalpy_of_homolysis_ev": 4.292}
{"bond": "C-C", "radicals_formed": "COc1cc[c]cc1 + [CH2]NOC(C)=O", "enthalpy_of_homolysis_ev": 4.359}
{"bond": "C-O", "radicals_formed": "C[O] + CC(=O)ONCc1cc[c]cc1", "enthalpy_of_homolysis_ev": 4.428}
{"bond": "C-H", "radicals_formed": "COc1c[c]c(CNOC(C)=O)cc1 + [H]", "enthalpy_of_homolysis_ev": 4.891}
{"bond": "C-H", "radicals_formed": "COc1[c]cc(CNOC(C)=O)cc1 + [H]", "enthalpy_of_homolysis_ev": 4.915}

O=C(Oc1ncsn1)C1CCC(S(=O)(=O)NC2CCCS2)CC1

{"bond": "N-S", "radicals_formed": "O=C(Oc1ncsn1)C1CCC([S](=O)=O)CC1 + [NH]C1CCCS1", "enthalpy_of_homolysis_ev": 3.175}
{"bond": "C-S", "radicals_formed": "O=C(Oc1ncsn1)C1CC[CH]CC1 + O=[S](=O)NC1CCCS1", "enthalpy_of_homolysis_ev": 3.255}
{"bond": "C-O", "radicals_formed": "O=[C]C1CCC(S(=O)(=O)NC2CCCS2)CC1 + [O]c1ncsn1", "enthalpy_of_homolysis_ev": 3.388}
{"bond": "C-N", "radicals_formed": "[NH]S(=O)(=O)C1CCC(C(=O)Oc2ncsn2)CC1 + [CH]1CCCS1", "enthalpy_of_homolysis_ev": 3.566}
{"bond": "C-H", "radicals_formed": "O=C(Oc1ncsn1)C1CCC(S(=O)(=O)N[C]2CCCS2)CC1 + [H]", "enthalpy_of_homolysis_ev": 3.920}
{"bond": "C-H", "radicals_formed": "O=C(Oc1ncsn1)[C]1CCC(S(=O)(=O)NC2CCCS2)CC1 + [H]", "enthalpy_of_homolysis_ev": 3.955}
{"bond": "C-H", "radicals_formed": "O=C(Oc1ncsn1)C1CCC(S(=O)(=O)NC2CC[CH]S2)CC1 + [H]", "enthalpy_of_homolysis_ev": 4.017}
{"bond": "C-C", "radicals_formed": "O=[C]Oc1ncsn1 + O=S(=O)(NC1CCCS1)C1CC[CH]CC1", "enthalpy_of_homolysis_ev": 4.031}
{"bond": "C-H", "radicals_formed": "O=C(Oc1ncsn1)C1CC[C](S(=O)(=O)NC2CCCS2)CC1 + [H]", "enthalpy_of_homolysis_ev": 4.189}
{"bond": "C-H", "radicals_formed": "O=C(Oc1ncsn1)C1CCC(S(=O)(=O)NC2[CH]CCS2)CC1 + [H]", "enthalpy_of_homolysis_ev": 4.306}
{"bond": "C-H", "radicals_formed": "O=C(Oc1ncsn1)C1CCC(S(=O)(=O)NC2C[CH]CS2)CC1 + [H]", "enthalpy_of_homolysis_ev": 4.317}
{"bond": "C-H", "radicals_formed": "O=C(Oc1ncsn1)C1[CH]CC(S(=O)(=O)NC2CCCS2)CC1 + [H]", "enthalpy_of_homolysis_ev": 4.338}
{"bond": "C-H", "radicals_formed": "O=C(Oc1ncsn1)C1C[CH]C(S(=O)(=O)NC2CCCS2)CC1 + [H]", "enthalpy_of_homolysis_ev": 4.358}
{"bond": "C-O", "radicals_formed": "[O]C(=O)C1CCC(S(=O)(=O)NC2CCCS2)CC1 + [c]1ncsn1", "enthalpy_of_homolysis_ev": 4.456}
{"bond": "C-H", "radicals_formed": "O=C(Oc1n[c]sn1)C1CCC(S(=O)(=O)NC2CCCS2)CC1 + [H]", "enthalpy_of_homolysis_ev": 4.910}

C=CNCC1CCSC1

{"bond": "C-N", "radicals_formed": "C=C[NH] + [CH2]C1CCSC1", "enthalpy_of_homolysis_ev": 3.130}
{"bond": "C-C", "radicals_formed": "[CH2]NC=C + [CH]1CCSC1", "enthalpy_of_homolysis_ev": 3.445}
{"bond": "N-H", "radicals_formed": "C=C[N]CC1CCSC1 + [H]", "enthalpy_of_homolysis_ev": 3.708}
{"bond": "C-H", "radicals_formed": "C=CN[CH]C1CCSC1 + [H]", "enthalpy_of_homolysis_ev": 3.936}
{"bond": "C-H", "radicals_formed": "C=CNCC1C[CH]SC1 + [H]", "enthalpy_of_homolysis_ev": 3.963}
{"bond": "C-H", "radicals_formed": "C=CNCC1[CH]SCC1 + [H]", "enthalpy_of_homolysis_ev": 3.982}
{"bond": "C-H", "radicals_formed": "C=CNC[C]1CCSC1 + [H]", "enthalpy_of_homolysis_ev": 4.221}
{"bond": "C-H", "radicals_formed": "C=CNCC1[CH]CSC1 + [H]", "enthalpy_of_homolysis_ev": 4.294}
{"bond": "C-N", "radicals_formed": "[CH]=C + [NH]CC1CCSC1", "enthalpy_of_homolysis_ev": 4.306}
{"bond": "C-H", "radicals_formed": "C=[C]NCC1CCSC1 + [H]", "enthalpy_of_homolysis_ev": 4.690}
{"bond": "C-H", "radicals_formed": "[CH]=CNCC1CCSC1 + [H]", "enthalpy_of_homolysis_ev": 4.907}